Bond lengths and angles, calculated (isolated molecules, atoms numbered as in the SMILES, hydrogens last):

C=CO[C@H](/C=C\C(N)=O)COC

bond	length (Å)
C1=C2	1.329
C2-O3	1.362
O3-C4	1.426
C4-C5	1.495
C5=C6	1.336
C6-C7	1.492
C7-N8	1.359
C7=O9	1.219
C4-C10	1.524
C10-O11	1.410
O11-C12	1.413

angle	value (degrees)
C1-C2-O3	122.0
C2-O3-C4	114.9
O3-C4-C5	106.2
O3-C4-C10	107.8
C5-C4-C10	112.1
C4-C5-C6	128.2
C5-C6-C7	128.2
C6-C7-N8	117.1
C6-C7-O9	119.9
N8-C7-O9	122.9
C4-C10-O11	108.8
C10-O11-C12	112.0

C=CO[C@H](/C=C\C(N)=O)c1ccc(F)cc1

bond	length (Å)
C1=C2	1.332
C2-O3	1.359
O3-C4	1.427
C4-C5	1.499
C5=C6	1.336
C6-C7	1.485
C7-N8	1.361
C7=O9	1.220
C4-C10	1.516
C10:C11	1.393
C11:C12	1.390
C12:C13	1.383
C13-F14	1.345
C13:C15	1.383
C15:C16	1.390
C16:C10	1.393

angle	value (degrees)
C1-C2-O3	128.1
C2-O3-C4	116.4
O3-C4-C5	104.3
O3-C4-C10	111.8
C5-C4-C10	109.9
C4-C5-C6	127.7
C5-C6-C7	124.9
C6-C7-N8	114.0
C6-C7-O9	124.3
N8-C7-O9	121.7
C4-C10-C11	120.0
C4-C10-C16	120.4
C11-C10-C16	119.6
C10-C11-C12	120.5

C=CO[C@H](/C=C\C(N)=O)c1ccncc1

bond	length (Å)
C1=C2	1.332
C2-O3	1.360
O3-C4	1.424
C4-C5	1.500
C5=C6	1.336
C6-C7	1.486
C7-N8	1.360
C7=O9	1.221
C4-C10	1.515
C10:C11	1.391
C11:C12	1.389
C12:N13	1.336
N13:C14	1.335
C14:C15	1.390
C15:C10	1.389

angle	value (degrees)
C1-C2-O3	128.0
C2-O3-C4	116.4
O3-C4-C5	104.6
O3-C4-C10	111.9
C5-C4-C10	109.4
C4-C5-C6	127.7
C5-C6-C7	125.0
C6-C7-N8	114.0
C6-C7-O9	124.3
N8-C7-O9	121.8
C4-C10-C11	120.5
C4-C10-C15	121.4
C11-C10-C15	118.1
C10-C11-C12	118.6